Reaction enthalpies from bond strengths, computed (isolated molecules, 298.15 K, bond dissociation enthalpies in kcal/mol, ±0.6 kcal/mol)

CN(C)c1cccc2cc(C(=O)O)[nH]c12 + Cl -> CN(C)c1cccc2cc(Cl)[nH]c12 + O=CO: ΔH 19.9 kcal/mol
  broken: C-C in CN(C)c1cccc2cc(C(=O)O)[nH]c12 115.7, Cl-H in Cl 103.0
  formed: C-Cl in CN(C)c1cccc2cc(Cl)[nH]c12 100.4, C-H in O=CO 98.4